Geometry, calculated (isolated molecules, Å, at the energy minimum)

**CO[C@H]1Cc2cc(CCO)nnc2O[C@H]1/C=N\C1CCCCC1, C17H25N3O3**

Rotational constants (GHz): 0.250, 0.221, 0.130

48
CO[C@H]1Cc2cc(CCO)nnc2O[C@H]1/C=N\C1CCCCC1
H 2.5593 -4.7238 1.3708
H -1.7771 0.3885 -2.5507
C 1.7390 -4.7215 2.0916
C 2.7923 1.3921 -0.5036
H -2.9132 -0.4729 1.4808
H -0.8318 -3.2265 -0.1464
N 0.8484 1.4292 0.7495
C 1.9137 -0.6850 0.2997
C -1.0062 -2.1793 0.0986
N -1.7293 -1.5252 -0.7126
H 2.1140 -4.3729 3.0579
H -4.0761 -0.7350 0.1821
C 1.9170 -2.1761 0.4868
H -5.0810 1.3771 -1.0146
H -4.5449 2.9697 -0.5033
O 3.2736 4.4104 -0.4230
H -1.3193 0.4826 -0.1278
H -3.3992 -0.1996 -2.2220
H 4.1579 4.0780 -2.2015
H 4.0636 1.6595 -2.1849
H 3.7055 -0.5310 -0.8570
H -1.0275 -2.0732 2.2281
C -4.2188 1.9378 -0.6406
H -2.9723 1.9593 1.1107
H 2.4623 3.5904 -2.1433
C -3.2666 -0.0833 0.5242
H 4.7459 2.2203 -0.6657
C -2.1357 -0.1363 -0.5006
C -3.0942 1.8680 -1.6681
H 2.9319 -2.5180 0.6883
C -0.3516 -1.7964 1.4184
H -3.4308 2.2621 -2.6279
C -2.5985 0.4361 -1.8337
O 0.6579 -3.9225 1.6538
C 3.8272 2.1854 -1.2565
N 1.8027 2.0677 0.0706
O -0.1140 -0.4034 1.5897
H 1.3601 -5.7330 2.1974
C 0.9634 -2.5508 1.6140
C 2.8798 -0.0022 -0.3972
C -3.7751 1.3453 0.6929
H 1.3835 -2.2304 2.5761
H 1.5786 -2.6650 -0.4304
H 2.5505 4.0136 0.0779
H -4.5975 1.3639 1.4097
C 3.3989 3.6096 -1.5776
H -2.2655 2.5010 -1.3367
C 0.8993 0.1156 0.8562

**CO[C@H]1Cc2cc(CCO)nnc2O[C@@H]1/C=N\C1CCCCC1, C17H25N3O3**

Rotational constants (GHz): 0.290, 0.228, 0.145

48
CO[C@H]1Cc2cc(CCO)nnc2O[C@@H]1/C=N\C1CCCCC1
H -0.2910 1.4947 1.0425
C 0.3983 -1.9190 0.2457
H 1.3812 3.9122 0.3014
C -0.9212 3.7746 -1.2611
C 0.0126 -2.3987 -0.9838
C -1.3305 -1.3121 -3.8991
C -1.6670 -2.4018 -2.8856
H -1.7823 -0.3701 -3.5772
N -1.6786 -0.6980 0.3332
C 0.5111 3.4561 0.7811
H 1.8866 -3.3454 0.8209
C -0.7754 4.0618 0.2296
C -0.5141 -1.0431 0.8528
H -1.8609 4.1839 -1.6349
H 0.5978 3.6442 1.8532
H 1.0315 -0.1727 3.5345
H -0.2516 -1.1663 -3.9430
H -1.7100 1.7783 -1.0741
H 0.2094 -3.5374 4.7965
C 2.0159 0.4911 1.7783
H 1.3043 2.1093 -1.4702
O 0.8338 -2.8503 3.0088
H -0.9104 2.0827 -2.6077
H -0.7873 5.1370 0.4136
H -1.6318 3.6377 0.7617
C 0.6412 -2.6278 4.3911
H 3.0556 0.2747 2.0416
C -0.8521 2.2759 -1.5348
H -2.6876 -1.6571 -5.2445
C -1.2155 -1.9950 -1.5158
H -1.1899 -3.3333 -3.1900
H -2.7462 -2.5562 -2.8683
C 1.0743 -0.4722 2.4861
C 0.5529 1.9522 0.5249
H 2.6525 -1.9005 2.8181
O -0.2754 -0.4622 2.0544
H 1.5928 -2.4283 4.8937
C 1.6486 -1.8935 2.3762
H 0.4608 0.5984 -1.1539
C 1.6970 -2.2766 0.9110
O -1.7293 -1.6572 -5.2136
C 0.4321 1.6754 -0.9726
H 0.6471 -3.0832 -1.5333
H -0.0456 -1.7992 4.5725
N -2.0330 -1.1758 -0.8568
N 1.8488 1.4610 0.9808
H -0.1149 4.2782 -1.8032
H 2.5154 -1.7466 0.4192

**C[Si](C)(C)N1CCC[C@H](/N=N/c2cnnnc2)C1, C11H20N6Si**

Rotational constants (GHz): 0.850, 0.143, 0.134

38
C[Si](C)(C)N1CCC[C@H](/N=N/c2cnnnc2)C1
C -2.0087 -3.0352 -2.3225
H -1.0163 2.3940 1.2050
H 0.1662 2.5850 -1.5932
H -1.3102 3.3656 -1.0264
H 2.5401 -1.2888 1.4950
N -4.0223 -4.2595 -2.0716
C 1.4055 0.9290 3.5696
H -2.3878 1.1824 -0.6650
H -1.7930 1.2527 -2.3215
C -1.5542 -4.0858 -3.0913
C -0.6834 2.4796 -0.9157
N -1.1534 -1.9083 -2.1354
H 3.8467 2.6384 2.2154
H 0.1973 -0.0748 -1.6921
H 3.2107 2.8967 0.5908
H 0.8254 0.0138 3.7030
N -1.5112 -1.1835 -1.1874
N -2.3015 -5.1712 -3.3134
H 2.3781 3.5748 1.9941
H -3.7658 -2.3944 -1.2401
C -0.6528 -0.0196 -1.0081
C -1.4822 1.2323 -1.2761
N -3.5149 -5.2461 -2.7992
H 3.3595 -0.2779 0.3010
N 0.6327 1.1778 0.6875
H -1.0310 -0.0708 1.1006
H 0.4523 3.2564 0.7401
C -0.1607 2.3857 0.5116
H 0.7790 1.7671 3.8801
C 2.9296 2.7087 1.6275
H 0.4500 -0.9036 0.6131
H 3.9354 -0.3354 1.9681
C 3.0409 -0.3323 1.3425
Si 1.9650 1.1222 1.7949
H -0.5706 -4.0746 -3.5401
H 2.2570 0.8817 4.2512
C -0.1546 -0.0134 0.4377
C -3.2967 -3.1683 -1.8297

**CO[C@]1(C)CCCCN(CCCC2CCCCCC2)C1, C18H35NO**

Rotational constants (GHz): 0.731, 0.124, 0.116

55
CO[C@]1(C)CCCCN(CCCC2CCCCCC2)C1
C -2.8925 1.8814 4.7011
C 1.9367 1.0069 -4.0453
C -2.4730 0.0944 1.8518
C 1.8706 -1.3107 -2.9144
C 1.3417 -0.3986 -4.0225
H 0.0753 1.1191 0.4391
H -1.4456 0.9848 5.9895
C -0.2590 -1.0718 2.1101
H -0.7177 -2.0377 2.3442
H 0.6431 2.3817 -1.1083
C 0.7257 0.2764 0.2023
H 0.6227 -2.9423 -3.6344
H 4.3666 -2.9173 -4.3788
H 2.8369 -3.6926 -3.9360
H 0.6404 -1.8712 0.3408
C -1.1688 0.0340 2.6550
N 1.0119 0.3425 -1.2290
C 0.9035 -2.4641 -2.6956
H 1.8726 1.4016 -5.0605
H -0.4995 -0.6507 4.5729
H 2.3488 1.9767 -1.3004
C 1.1930 1.9694 -3.1223
H 1.5179 -0.8996 -4.9759
H -4.1551 2.7787 3.2338
C -1.5631 1.1668 4.9188
H 0.6905 -1.0407 2.6531
H -0.6469 0.9886 2.5290
H -2.7880 -0.9283 1.6204
H 1.3395 -3.2133 -2.0337
H 2.2527 -1.3036 -0.8220
C -1.3797 -0.1491 4.1630
C 1.3295 1.7121 -1.6285
C 3.3031 -2.7498 -4.2295
C 2.0991 -0.5587 -1.6029
H -2.8579 2.8390 5.2255
H 1.5330 2.9908 -3.3100
H -2.2634 0.5679 0.8892
H -0.7456 1.8354 4.6310
C -3.6457 0.8218 2.5105
H 2.8676 -2.4246 -5.1775
O 3.1948 -1.7703 -3.2228
H 1.6430 0.4052 0.8035
H -4.1405 0.1551 3.2213
C 0.0264 -1.0103 0.6109
C -3.2882 2.1159 3.2446
H -0.0011 -2.0718 -2.2323
H -3.6899 1.3005 5.1750
H 3.0008 0.9679 -3.7983
H -2.4907 2.6461 2.7148
H 0.2578 -0.3219 -3.9141
H 3.0436 -0.0092 -1.6959
H 0.1315 1.9347 -3.3808
H -2.2253 -0.8195 4.3479
H -4.3851 1.0315 1.7356
H -0.8978 -1.0994 0.0371

**NS(=O)(=O)[C@H]1CC[C@H]2[C@H](CCO)CNCCC[C@H]21, C12H24N2O3S**

Rotational constants (GHz): 0.631, 0.283, 0.236

42
NS(=O)(=O)[C@H]1CC[C@H]2[C@H](CCO)CNCCC[C@H]21
H -1.4912 -0.8232 -3.0477
C -2.0196 -0.2559 -2.2679
S 1.8169 -2.7706 0.7448
C -1.0139 -1.8263 -0.4724
N 2.4192 -1.8356 -0.4788
H -0.4990 0.3968 2.9661
H -1.5976 2.5366 -0.8909
C 0.5956 1.0417 -0.2516
O -1.3781 3.4449 -0.6248
C 0.6396 -1.7401 1.5889
H 1.5794 0.5702 -0.1935
O 2.8893 -2.9958 1.6641
H -2.8271 -0.6445 -0.3194
C 0.8212 2.5464 0.0247
H 2.2147 -2.2595 -1.3730
H 2.2261 -0.2725 1.7751
C 0.1392 0.7979 -1.6988
H 0.2550 -2.4635 2.3115
O 1.1192 -3.8651 0.1455
C -0.3995 3.3784 0.3919
C -0.3118 0.4094 0.8158
H -0.8393 3.0124 1.3259
H 0.7197 1.5378 2.4213
H -2.9211 -1.9754 -1.4524
H 1.6108 -0.8187 3.3223
H 0.6886 1.4952 -2.3333
H -1.2360 -2.8581 -0.2011
H -0.2233 -1.8932 -1.2187
H 0.4429 -0.2025 -2.0116
H -2.9845 0.0393 -2.6814
H -1.2853 0.8992 0.7549
C 1.3191 -0.5622 2.3075
C 0.2856 0.5614 2.2243
H 1.2886 2.9912 -0.8573
C -2.2656 -1.1829 -1.0871
N -1.3004 0.9754 -1.9435
H -1.4116 1.6049 -2.7265
H 1.5434 2.6571 0.8374
H -0.0792 4.4041 0.5739
H 3.4117 -1.6940 -0.3512
C -0.5500 -1.1205 0.7975
H -1.3914 -1.2401 1.4895

**NS(=O)(=O)[C@H]1CC[C@H]2[C@H](CCO)CNCCC[C@@H]21, C12H24N2O3S**

Rotational constants (GHz): 0.680, 0.254, 0.221

42
NS(=O)(=O)[C@H]1CC[C@H]2[C@H](CCO)CNCCC[C@@H]21
C -1.2425 1.5840 -1.2350
C 0.3458 -0.0645 1.4549
C 1.5103 0.2027 2.4314
C 0.8243 -1.6914 -1.9288
H 3.6284 0.2800 2.6839
H 2.5038 -1.6779 0.9981
H 1.8390 -1.3910 -1.6635
H 0.9071 -2.2391 -2.8693
H 0.0374 -1.9620 2.3796
C -0.8411 2.5356 -0.1120
C -0.0252 -1.5554 1.3695
H -1.2834 -0.4003 -0.4409
H 1.4471 1.2367 2.7794
H 0.9750 -3.2592 0.9681
C 0.5774 0.5800 0.0816
C 0.6039 2.1181 0.1459
H 1.5255 0.2109 -0.3072
H 0.7201 -3.6540 -1.1058
N 0.8346 -2.3736 0.5044
H -0.9614 3.5804 -0.3866
C 2.9229 -0.0005 1.9018
H 0.9909 2.5023 1.0876
C -0.0565 -0.4666 -2.1856
S -2.9929 1.4448 -1.4548
H -1.0712 -1.6588 1.0619
H -0.9108 1.9769 -2.2003
H -0.7556 -2.7324 -0.8642
H 1.3773 -0.4253 3.3159
H -0.5397 0.4105 1.8966
H 0.5130 0.2426 -2.7940
O -3.2428 0.4103 -2.4112
C 0.3404 -2.6645 -0.8526
O -3.5162 2.7633 -1.6315
H 3.1051 0.6745 1.0572
O 3.2264 -1.3334 1.5533
H -0.9271 -0.7539 -2.7782
H 1.2401 2.5092 -0.6509
H -4.1061 1.5727 0.4610
H -1.4526 2.3397 0.7709
H -3.9983 0.0017 -0.1090
C -0.5502 0.2419 -0.9288
N -3.5221 0.8848 0.0072